Conformers of CC(=O)c1cc(C(N)=O)c(CC(=O)c2cnc(CC=O)nn2)nn1, calculated (gas phase, atoms numbered as in the SMILES, hydrogens last, ±0.4 kJ/mol)

| conformer | shape | ΔE (kJ/mol) |
| --- | --- | --- |
| 1 | C1-C2-C4-C5 -179°; C5-C6-C7-N8 -35°; C6-C7-N8-H29 -20°; C6-C10-C11-C12 -55°; C10-C11-C12-O13 -11° | 0.00 |
| 2 | C1-C2-C4-C5 177°; C5-C6-C7-N8 37°; C6-C7-N8-H29 21°; C6-C10-C11-C12 58°; C10-C11-C12-O13 0° | 0.38 |
| 3 | C1-C2-C4-C5 180°; C5-C6-C7-N8 -42°; C6-C7-N8-H29 -25°; C6-C10-C11-C12 -109°; C10-C11-C12-O13 -123°; hydrogen bond N8-H···O20 2.25 Å | 2.00 |
| 4 | C1-C2-C4-C5 -178°; C5-C6-C7-N8 -26°; C6-C7-N8-H29 -14°; C6-C10-C11-C12 71°; C10-C11-C12-O13 27° | 3.26 |
| 5 | C1-C2-C4-C5 -179°; C5-C6-C7-N8 -37°; C6-C7-N8-H29 -17°; C6-C10-C11-C12 -149°; C10-C11-C12-O13 -126° | 7.77 |